**Computed reaction energies (gas phase, 298.15 K, from a machine-learned potential, ±3 kJ/mol)**

| reaction | reaction enthalpy (kJ/mol) | ΔG (kJ/mol) |
| --- | --- | --- |
| N#CCNC(=O)C(N)O + chlorine (ClCl) -> N#CC(Cl)NC(=O)C(N)O + hydrogen chloride (Cl) | -104.1 | -101.5 |
| N#CCNC(=O)C(N)O + water (O) -> N#CCN + NC(O)C(=O)O | 29.6 | 25.3 |
| CNC1CCC1N(C)C + chlorine (ClCl) -> CNC1(Cl)CCC1N(C)C + hydrogen chloride (Cl) | -145.2 | -138.6 |
| CNC1CCC1N(C)C + hydrogen ([H][H]) -> CNCCCCN(C)C | -113.0 | -80.0 |
| C=C(O)CC(F)F + bromine (BrBr) -> OC(Br)(CBr)CC(F)F | -106.8 | -57.0 |
| C=C(O)CC(F)F + methane (C) -> C=C(O)CC + FCF | 35.8 | 29.7 |
| CC(CCl)CCN + water (O) -> CC(CO)CCN + hydrogen chloride (Cl) | 20.3 | 25.5 |
| CC(CCl)CCN + methane (C) -> CCC(C)CCl + methylamine (CN) | 21.6 | 12.7 |
| O=CC1CC(O)C(=O)O1 + methanol (CO) -> COC(O)C1CC(O)C(=O)O1 | -68.8 | -13.1 |
| O=CC1CC(O)C(=O)O1 + water (O) -> O=C1OC(C(O)O)CC1O | -48.6 | 1.8 |
| O=C(S)C1CCCN1 + chlorine (ClCl) -> O=C(S)C1CCC(Cl)N1 + hydrogen chloride (Cl) | -150.0 | -145.6 |
| O=C(S)C1CCCN1 + methane (C) -> CC1CCCN1 + O=CS | 41.4 | 33.4 |
| CC(C)(C)C(CO)CO -> CC(C)(C)C(C=O)CO + hydrogen ([H][H]) | 66.6 | 30.4 |
| CC(C)(C)C(CO)CO + methane (C) -> neopentane (CC(C)(C)C) + OCCCO | -1.1 | -6.2 |
| CS(=O)(=O)C1COOO1 + chlorine (ClCl) -> CS(=O)(=O)C1(Cl)COOO1 + hydrogen chloride (Cl) | -110.6 | -106.4 |
| CS(=O)(=O)C1COOO1 + chlorine (ClCl) -> O=S(=O)(CCl)C1COOO1 + hydrogen chloride (Cl) | -87.4 | -83.9 |
| CCCCC(C)CN + methane (C) -> hexane (CCCCCC) + ethylamine (CCN) | 15.1 | 7.4 |
| CCCCC(C)CN + chlorine (ClCl) -> CCC(Cl)CC(C)CN + hydrogen chloride (Cl) | -134.4 | -129.5 |
| OCCOc1nnsn1 + methane (C) -> ethanol (CCO) + COc1nnsn1 | 24.3 | 15.2 |
| OCCOc1nnsn1 + methane (C) -> CCOc1nnsn1 + methanol (CO) | 22.8 | 13.7 |
| N#Cc1ccc(N)cn1 + water (O) -> NC(=O)c1ccc(N)cn1 | -100.0 | -52.9 |
| N#Cc1ccc(N)cn1 + nitric acid (O[N+](=O)[O-]) -> N#Cc1ccc(N)c([N+](=O)[O-])n1 + water (O) | -118.9 | -113.4 |
| CC(C)(C)C1CCNC1 + methane (C) -> isobutane (CC(C)C) + CC1CCNC1 | 16.7 | 5.9 |
| CC(C)(C)C1CCNC1 + chlorine (ClCl) -> CC(C)(C)C1CNC(Cl)C1 + hydrogen chloride (Cl) | -158.4 | -156.0 |